## Computed effects of one substituent (isolated molecules, 298.15 K, ±0.02 eV)

### Addition of hydrogen cyanide to the carbonyl group with C#N

substituent    molecule                  product                       reaction enthalpy (eV)
oxiranyl       COc1ccc(CC(=O)C2CO2)cc1   COc1ccc(CC(O)(C#N)C2CO2)cc1   -0.553
vinyl          C=CC(=O)Cc1ccc(OC)cc1     C=CC(O)(C#N)Cc1ccc(OC)cc1     -0.472
cyclopropyl    COc1ccc(CC(=O)C2CC2)cc1   COc1ccc(CC(O)(C#N)C2CC2)cc1   -0.435
carboxy        COc1ccc(CC(=O)C(=O)O)cc1  COc1ccc(CC(O)(C#N)C(=O)O)cc1  -0.538
fluoromethyl   COc1ccc(CC(=O)CF)cc1      COc1ccc(CC(O)(C#N)CF)cc1      -0.570
H              COc1ccc(CC=O)cc1          COc1ccc(CC(O)C#N)cc1          -0.659
hydroxymethyl  COc1ccc(CC(=O)CO)cc1      COc1ccc(CC(O)(C#N)CO)cc1      -0.532

### Deprotonation enthalpy

substituent      molecule                     product                          deprotonation enthalpy (eV)
methoxycarbonyl  COC(=O)CNC(=O)NCC(=O)O       COC(=O)[CH-]NC(=O)NCC(=O)O       14.998
methylsulfonyl   CS(=O)(=O)CNC(=O)NCC(=O)O    CS(=O)(=O)[CH-]NC(=O)NCC(=O)O    15.376
formyl           O=CCNC(=O)NCC(=O)O           O=C[CH-]NC(=O)NCC(=O)O           14.832
carbamoyl        NC(=O)CNC(=O)NCC(=O)O        NC(=O)[CH-]NC(=O)NCC(=O)O        15.051
acetyl           CC(=O)CNC(=O)NCC(=O)O        CC(=O)[CH-]NC(=O)NCC(=O)O        14.585
nitro            O=C(O)CNC(=O)NC[N+](=O)[O-]  O=C(O)CNC(=O)N[CH-][N+](=O)[O-]  14.445
cyano            N#CCNC(=O)NCC(=O)O           N#C[CH-]NC(=O)NCC(=O)O           15.673

substituent                molecule                         product                              deprotonation enthalpy (eV)
cyano                      N#CC(=O)CCC(=O)O                 N#CC(=O)[CH-]CC(=O)O                 14.676
4-(trifluoromethyl)phenyl  O=C(O)CCC(=O)c1ccc(C(F)(F)F)cc1  O=C(O)C[CH-]C(=O)c1ccc(C(F)(F)F)cc1  14.358
4-chlorophenyl             O=C(O)CCC(=O)c1ccc(Cl)cc1        O=C(O)C[CH-]C(=O)c1ccc(Cl)cc1        14.492
methyl                     CC(=O)CCC(=O)O                   CC(=O)[CH-]CC(=O)O                   14.835
H                          O=CCCC(=O)O                      O=C[CH-]CC(=O)O                      14.711
methylthio                 CSC(=O)CCC(=O)O                  CSC(=O)[CH-]CC(=O)O                  14.824
mercapto                   O=C(O)CCC(=O)S                   O=C(S)[CH-]CC(=O)O                   14.755
amino                      NC(=O)CCC(=O)O                   NC(=O)[CH-]CC(=O)O                   15.273